# Conformers (computed, gas phase, atoms numbered as in the SMILES, hydrogens last, ±0.4 kJ/mol)

## CC(=O)c1ccnc(C(F)F)n1

conformer: shape | ΔE (kJ/mol)
- 1: C1-C2-C4-C5 -179°; N7-C8-C9-F10 120° | 0.00
- 2: C1-C2-C4-C5 180°; N7-C8-C9-F10 -59° | 2.25
- 3: C1-C2-C4-C5 0°; N7-C8-C9-F10 59° | 23.78
- 4: C1-C2-C4-C5 0°; N7-C8-C9-F10 122° | 26.82

18
CC(=O)c1ccnc(C(F)F)n1 conformer 1, 0.00 kJ/mol
C 0.0904 2.5642 -1.0744
C -0.4663 1.2894 -1.6282
O -0.9951 1.2035 -2.7150
C -0.3519 0.0505 -0.7728
C -0.8383 -1.1675 -1.2373
C -0.6932 -2.2556 -0.3955
N -0.1148 -2.1538 0.8075
C 0.3102 -0.9410 1.1424
C 0.9662 -0.8222 2.4960
F 2.2356 -0.3735 2.3528
F 0.3012 0.0816 3.2529
N 0.2260 0.1743 0.4206
H 1.1482 2.4396 -0.8483
H -0.3978 2.8031 -0.1306
H -0.0585 3.3595 -1.7968
H -1.3012 -1.2355 -2.2092
H -1.0433 -3.2389 -0.6782
H 0.9827 -1.7777 3.0140

18
CC(=O)c1ccnc(C(F)F)n1 conformer 2, 2.25 kJ/mol
C 1.5514 1.2890 1.9564
C 1.9077 0.7932 0.5883
O 3.0167 0.8902 0.1109
C 0.8166 0.1384 -0.2224
C 1.0815 -0.3320 -1.4994
C 0.0251 -0.9259 -2.1771
N -1.1883 -1.0454 -1.6398
C -1.3258 -0.5564 -0.4105
C -2.6912 -0.6771 0.2215
F -3.6094 -0.0380 -0.5391
F -3.0546 -1.9782 0.2906
N -0.3951 0.0313 0.3347
H 1.1767 0.4658 2.5628
H 2.4299 1.7316 2.4132
H 0.7440 2.0168 1.8900
H 2.0678 -0.2325 -1.9251
H 0.1490 -1.3187 -3.1773
H -2.7022 -0.2521 1.2224

18
CC(=O)c1ccnc(C(F)F)n1 conformer 3, 23.78 kJ/mol
C 0.4660 2.7070 1.4284
C 0.9971 1.7261 0.4165
O 2.0251 1.9142 -0.1857
C 0.1905 0.4672 0.1695
C -0.9930 0.1980 0.8401
C -1.6468 -0.9911 0.5250
N -1.1729 -1.8441 -0.3742
C -0.0247 -1.4834 -0.9540
C 0.5460 -2.4370 -1.9764
F -0.3447 -2.6266 -2.9770
F 0.7743 -3.6408 -1.4022
N 0.6822 -0.3854 -0.7393
H -0.5247 3.0586 1.1399
H 1.1484 3.5480 1.4880
H 0.3788 2.2367 2.4082
H -1.4015 0.8721 1.5764
H -2.5759 -1.2623 1.0088
H 1.4757 -2.0571 -2.3921

18
CC(=O)c1ccnc(C(F)F)n1 conformer 4, 26.82 kJ/mol
C -2.9395 0.8970 -0.1983
C -1.9565 -0.2193 -0.4371
O -2.2895 -1.2855 -0.8905
C -0.5038 0.0375 -0.0816
C -0.0730 1.2526 0.4428
C 1.2776 1.3730 0.7371
N 2.1390 0.3771 0.5316
C 1.6135 -0.7384 0.0231
C 2.5902 -1.8659 -0.2161
F 2.2017 -2.9661 0.4663
F 2.6088 -2.1850 -1.5303
N 0.3470 -0.9673 -0.2949
H -2.6626 1.7825 -0.7709
H -3.9256 0.5613 -0.5003
H -2.9546 1.1750 0.8559
H -0.7504 2.0732 0.6188
H 1.6832 2.2876 1.1483
H 3.5943 -1.5895 0.0962

## Cc1ccccc1/C(=N\O)C(F)F

- 1: C6-C7-C8-N9 -108°; C8-N9-O10-H21 178°; C7-C8-C11-F12 58° | 0.00
- 2: C6-C7-C8-N9 106°; C8-N9-O10-H21 -178°; C7-C8-C11-F12 -177° | 13.42

## CC[C@@H](N)Cc1ccc(OC)cc1

- 1: C1-C2-C3-N4 62°; C2-C3-N4-H20 -65°; C2-C3-C5-C6 177°; C3-C5-C6-C7 99°; C8-C9-O10-C11 -180° | 0.00
- 2: C1-C2-C3-N4 175°; C2-C3-N4-H20 -179°; C2-C3-C5-C6 179°; C3-C5-C6-C7 -79°; C8-C9-O10-C11 0° | 1.56
- 3: C1-C2-C3-N4 63°; C2-C3-N4-H20 180°; C2-C3-C5-C6 177°; C3-C5-C6-C7 103°; C8-C9-O10-C11 1° | 2.21
- 4: C1-C2-C3-N4 62°; C2-C3-N4-H20 -59°; C2-C3-C5-C6 -65°; C3-C5-C6-C7 92°; C8-C9-O10-C11 179° | 3.71
- 5: C1-C2-C3-N4 64°; C2-C3-N4-H20 -174°; C2-C3-C5-C6 -64°; C3-C5-C6-C7 89°; C8-C9-O10-C11 0° | 4.97

## CC(=O)N[C@@H]1CCCC[C@@]2([P@](C)CNO)[C@H]3CSC[C@@H](C)[C@]132

- 1: C1-C2-N4-C5 -175°; C2-N4-C5-C6 -150°; C9-C10-P11-C12 79°; C10-P11-C13-N14 167°; P11-C13-N14-O15 180° | 0.00
- 2: C1-C2-N4-C5 5°; C2-N4-C5-C6 -127°; C9-C10-P11-C12 79°; C10-P11-C13-N14 -96°; P11-C13-N14-O15 -176° | 23.30

## CC(=O)N[C@@H]1CCCC[C@@]2([P@](C)CNO)[C@H]3CSC[C@H](C)[C@]132

- 1: C1-C2-N4-C5 -173°; C2-N4-C5-C6 -146°; C9-C10-P11-C12 84°; C10-P11-C13-N14 63°; P11-C13-N14-O15 -179° | 0.00
- 2: C1-C2-N4-C5 -174°; C2-N4-C5-C6 -151°; C9-C10-P11-C12 75°; C10-P11-C13-N14 -115°; P11-C13-N14-O15 -167° | 4.33
- 3: C1-C2-N4-C5 -171°; C2-N4-C5-C6 -145°; C9-C10-P11-C12 80°; C10-P11-C13-N14 88°; P11-C13-N14-O15 -81° | 14.56
- 4: C1-C2-N4-C5 -7°; C2-N4-C5-C6 -101°; C9-C10-P11-C12 77°; C10-P11-C13-N14 175°; P11-C13-N14-O15 84° | 17.36
- 5: C1-C2-N4-C5 0°; C2-N4-C5-C6 -119°; C9-C10-P11-C12 84°; C10-P11-C13-N14 -93°; P11-C13-N14-O15 -165° | 17.84